Computed conformers (isolated molecules, atoms numbered as in the SMILES, hydrogens last, machine-learned potential, ±0.1 kcal/mol):

**CCCC(=O)/N=C\N(C)C**

conformer  shape                                                                  ΔE (kcal/mol)
1          C1-C2-C3-C4 69°; C2-C3-C4-O5 15°; C3-C4-N6-C7 148°; N6-C7-N8-C9 174°   0.00
2          C1-C2-C3-C4 -180°; C2-C3-C4-O5 6°; C3-C4-N6-C7 148°; N6-C7-N8-C9 -5°   0.39
3          C1-C2-C3-C4 179°; C2-C3-C4-O5 126°; C3-C4-N6-C7 150°; N6-C7-N8-C9 -5°  0.58

**CCCC(=O)/N=C/Oc1ccccc1**

conformer  shape                                                                                     ΔE (kcal/mol)
1          C1-C2-C3-C4 180°; C2-C3-C4-O5 2°; C3-C4-N6-C7 142°; N6-C7-O8-C9 -4°; C7-O8-C9-C10 101°    0.00
2          C1-C2-C3-C4 -61°; C2-C3-C4-O5 126°; C3-C4-N6-C7 143°; N6-C7-O8-C9 -3°; C7-O8-C9-C10 106°  0.12
3          C1-C2-C3-C4 60°; C2-C3-C4-O5 -118°; C3-C4-N6-C7 147°; N6-C7-O8-C9 -4°; C7-O8-C9-C10 112°  0.24
4          C1-C2-C3-C4 -179°; C2-C3-C4-O5 0°; C3-C4-N6-C7 180°; N6-C7-O8-C9 0°; C7-O8-C9-C10 91°     0.60
5          C1-C2-C3-C4 71°; C2-C3-C4-O5 8°; C3-C4-N6-C7 -175°; N6-C7-O8-C9 0°; C7-O8-C9-C10 87°      0.61

**CCCC(=O)/N=C\Oc1ccccc1**

conformer  shape                                                                                        ΔE (kcal/mol)
1          C1-C2-C3-C4 -71°; C2-C3-C4-O5 -12°; C3-C4-N6-C7 -96°; N6-C7-O8-C9 -168°; C7-O8-C9-C10 47°    0.00
2          C1-C2-C3-C4 -180°; C2-C3-C4-O5 2°; C3-C4-N6-C7 -93°; N6-C7-O8-C9 -168°; C7-O8-C9-C10 -135°   0.22
3          C1-C2-C3-C4 -179°; C2-C3-C4-O5 -2°; C3-C4-N6-C7 -90°; N6-C7-O8-C9 170°; C7-O8-C9-C10 -47°    0.24
4          C1-C2-C3-C4 178°; C2-C3-C4-O5 -117°; C3-C4-N6-C7 -101°; N6-C7-O8-C9 166°; C7-O8-C9-C10 -44°  0.77
5          C1-C2-C3-C4 60°; C2-C3-C4-O5 -118°; C3-C4-N6-C7 96°; N6-C7-O8-C9 177°; C7-O8-C9-C10 85°      1.50

**CCCC(=O)/N=C/S(C)(=O)=O**

conformer  shape                                                                  ΔE (kcal/mol)
1          C1-C2-C3-C4 70°; C2-C3-C4-O5 13°; C3-C4-N6-C7 129°; N6-C7-S8-C9 -7°    0.00
2          C1-C2-C3-C4 179°; C2-C3-C4-O5 5°; C3-C4-N6-C7 128°; N6-C7-S8-C9 -7°    0.07
3          C1-C2-C3-C4 -71°; C2-C3-C4-O5 -6°; C3-C4-N6-C7 124°; N6-C7-S8-C9 -6°   0.13
4          C1-C2-C3-C4 -61°; C2-C3-C4-O5 126°; C3-C4-N6-C7 128°; N6-C7-S8-C9 -6°  0.27
5          C1-C2-C3-C4 180°; C2-C3-C4-O5 0°; C3-C4-N6-C7 -177°; N6-C7-S8-C9 -2°   1.12

**CCCC(=O)/N=C\S(C)(=O)=O**

conformer  shape                                                                  ΔE (kcal/mol)
1          C1-C2-C3-C4 -179°; C2-C3-C4-O5 18°; C3-C4-N6-C7 107°; N6-C7-S8-C9 83°  0.00
2          C1-C2-C3-C4 72°; C2-C3-C4-O5 10°; C3-C4-N6-C7 110°; N6-C7-S8-C9 82°    0.08
3          C1-C2-C3-C4 -72°; C2-C3-C4-O5 -7°; C3-C4-N6-C7 108°; N6-C7-S8-C9 82°   0.29
4          C1-C2-C3-C4 60°; C2-C3-C4-O5 -122°; C3-C4-N6-C7 108°; N6-C7-S8-C9 82°  1.04

**CCCC(=O)/N=C\[Si](C)(C)C**

conformer  shape                                                                    ΔE (kcal/mol)
1          C1-C2-C3-C4 -179°; C2-C3-C4-O5 10°; C3-C4-N6-C7 121°; N6-C7-Si8-C9 -37°  0.00
2          C1-C2-C3-C4 -71°; C2-C3-C4-O5 -7°; C3-C4-N6-C7 119°; N6-C7-Si8-C9 -38°   0.08
3          C1-C2-C3-C4 72°; C2-C3-C4-O5 -1°; C3-C4-N6-C7 121°; N6-C7-Si8-C9 82°     0.36
4          C1-C2-C3-C4 73°; C2-C3-C4-O5 10°; C3-C4-N6-C7 138°; N6-C7-Si8-C9 89°     0.51
5          C1-C2-C3-C4 180°; C2-C3-C4-O5 -93°; C3-C4-N6-C7 122°; N6-C7-Si8-C9 -36°  0.78